# Tautomers (computed, isolated molecules, 298.15 K, machine-learned potential, ±0.02 eV)

tautomer A: tautomer B, ΔH (A to B) (eV), ΔG (A to B) (eV)
OC(=NC(Br)c1ccccc1)c1ccccc1: O=C(NC(Br)c1ccccc1)c1ccccc1, -0.443, -0.454
COC(=O)C(N=C(O)c1ccccc1)C(C)(C)C: COC(=O)C(NC(=O)c1ccccc1)C(C)(C)C, -0.563, -0.587
COC(O)=C(N=C(O)c1ccccc1)C(C)(C)C: COC(=O)C(NC(=O)c1ccccc1)C(C)(C)C, -1.686, -1.682
COC(O)=C(NC(=O)c1ccccc1)C(C)(C)C: COC(=O)C(NC(=O)c1ccccc1)C(C)(C)C, -1.102, -1.129
CCC1CCC(=C(O)OC)CC1: CCC1CCC(C(=O)OC)CC1, -1.408, -1.383
N=C(O)n1cc(Br)nn1: NC(=O)n1cc(Br)nn1, -0.756, -0.770
C=C(O)ON1CCCCC1=O: CC(=O)ON1CCCCC1=O, -0.981, -1.005
CC(=O)ON1CCCC=C1O: CC(=O)ON1CCCCC1=O, -0.744, -0.746
C=C(O)ON1CCCC=C1O: CC(=O)ON1CCCCC1=O, -1.874, -1.890
OC(O)=C1CCCC(O)N1: O=C(O)C1CCCC(O)N1, -1.008, -0.989